A distorted molecule, computed positions (Å) and forces (eV/Å, ±0.009). Atoms in the order of the SMILES, hydrogens last

**CC/C(CC(F)F)=N/C**

Energy above the relaxed shape: 2.190 eV

{"atoms": ["C", "C", "C", "C", "C", "F", "F", "N", "C", "H", "H", "H", "H", "H", "H", "H", "H", "H", "H", "H"],
 "positions": [[1.411, -2.29, -0.116], [0.339, -1.514, -0.657], [-0.065, -0.264, 0.109], [-1.295, 0.661, -0.311], [-0.747, 1.675, -1.242], [-0.191, 1.133, -2.388], [-1.72, 2.563, -1.535], [0.643, -0.078, 1.188], [0.298, 1.125, 2.11], [2.324, -1.796, -0.146], [1.442, -3.168, -0.635], [1.198, -2.686, 0.966], [0.334, -1.142, -1.793], [-0.694, -2.058, -0.663], [-1.911, -0.014, -0.908], [-1.713, 1.05, 0.442], [-0.026, 2.318, -0.633], [0.964, 1.223, 2.803], [0.231, 2.066, 1.528], [-0.752, 1.011, 2.45]],
 "forces": [[-0.465, -1.321, 3.481], [-5.717, 2.705, -2.952], [0.876, 0.737, 2.365], [5.034, -5.814, -6.373], [1.402, 1.628, 1.551], [-0.774, 0.827, 1.215], [-0.534, 0.05, -1.122], [-1.144, 1.762, 0.071], [-4.809, -1.223, -6.163], [1.63, 0.766, 0.148], [0.581, -2.315, -1.696], [0.36, 1.297, -1.774], [0.796, -1.117, 2.15], [1.712, 0.235, 0.005], [-0.575, 0.24, 0.272], [-3.261, 2.924, 5.573], [-0.014, -1.019, -1.486], [3.705, 0.24, 4.17], [0.41, -0.397, 0.143], [0.785, -0.204, 0.42]]}